## Conformers of COCCc1cc2ccccc2cc1COc1cncnn1 (computed, isolated molecules, atoms numbered as in the SMILES, hydrogens last, machine-learned potential, ±0.4 kJ/mol)

conformer,shape,relative energy (kJ/mol)
1,C1-O2-C3-C4 177°; O2-C3-C4-C5 -64°; C3-C4-C5-C6 -95°; C13-C14-C15-O16 -51°; C14-C15-O16-C17 -73°,0.0
2,C1-O2-C3-C4 177°; O2-C3-C4-C5 -65°; C3-C4-C5-C6 -84°; C13-C14-C15-O16 -108°; C14-C15-O16-C17 -176°,1.5
3,C1-O2-C3-C4 -175°; O2-C3-C4-C5 68°; C3-C4-C5-C6 -90°; C13-C14-C15-O16 -104°; C14-C15-O16-C17 -177°,5.0
4,C1-O2-C3-C4 80°; O2-C3-C4-C5 -175°; C3-C4-C5-C6 -92°; C13-C14-C15-O16 -107°; C14-C15-O16-C17 -170°,6.8
5,C1-O2-C3-C4 82°; O2-C3-C4-C5 -177°; C3-C4-C5-C6 -91°; C13-C14-C15-O16 25°; C14-C15-O16-C17 78°,8.4